Reaction enthalpies from bond strengths (computed, isolated molecules, 298.15 K, bond dissociation enthalpies in kJ/mol, machine-learned potential, ±2 kJ/mol):

C#CCc1cncs1 + chloromethane, CCl -> Cc1cncs1 + chloromethylacetylene, C#CCCl; broken C-C in C#CCc1cncs1 401.4, C-Cl in chloromethane, CCl 349.7; formed C-C in Cc1cncs1 458.1, C-Cl in chloromethylacetylene, C#CCCl 291.3; ΔH 751.1 - 749.4 = 1.7 kJ/mol

NCCc1ccco1 + hydrogen sulfide, S -> 2-mercaptofuran, Sc1ccco1 + ethylamine, CCN; broken C-C in NCCc1ccco1 473.7, S-H in hydrogen sulfide, S 380.5; formed C-S in 2-mercaptofuran, Sc1ccco1 396.5, C-H in ethylamine, CCN 425.7; ΔH 854.2 - 822.2 = 32.0 kJ/mol